## Electron affinities of radicals (computed, gas phase, 298.15 K, ±0.4 kcal/mol)

| radical | anion | electron affinity (kcal/mol) |
| --- | --- | --- |
| CN(C)CNC[NH] | CN(C)CNC[NH-] | 24.7 |
| CN(C)C[N]CN | CN(C)C[N-]CN | 28.6 |